# Calculated electron affinities of radicals (gas phase, 298.15 K, ±0.5 kcal/mol)

| radical | anion | electron affinity (kcal/mol) |
| --- | --- | --- |
| C=CCOC(=O)CC[NH] | C=CCOC(=O)CC[NH-] | 24.7 |
| C=CCOC(=O)[CH]N(C)C | C=CCOC(=O)[CH-]N(C)C | 27.4 |
| C=CCOC(=O)[CH]OC | C=CCOC(=O)[CH-]OC | 33.1 |
| C=CCOC(=O)[CH]F | C=CCOC(=O)[CH-]F | 39.6 |
| C=CCOC(=O)[CH]c1ccc(N)cc1 | C=CCOC(=O)[CH-]c1ccc(N)cc1 | 40.9 |
| C=CCOC(=O)[CH]Oc1ccccc1 | C=CCOC(=O)[CH-]Oc1ccccc1 | 42.3 |
| C=CCOC(=O)Cc1ccc([NH])cc1 | C=CCOC(=O)Cc1ccc([NH-])cc1 | 42.7 |
| C=CCOC(=O)[CH]CN | C=CCOC(=O)[CH-]CN | 43.4 |
| C=CCOC(=O)[CH]c1ccc(C)cc1 | C=CCOC(=O)[CH-]c1ccc(C)cc1 | 45.3 |
| C=CCOC(=O)[CH]CO | C=CCOC(=O)[CH-]CO | 47.1 |
| C=CCOC(=O)CC[O] | C=CCOC(=O)CC[O-] | 53.9 |
| C=CCOC(=O)[CH][SiH3] | C=CCOC(=O)[CH-][SiH3] | 55.4 |
| C=CCOC(=O)[CH]c1ccc(C(F)(F)F)cc1 | C=CCOC(=O)[CH-]c1ccc(C(F)(F)F)cc1 | 57.8 |
| C=CCOC(=O)[CH]c1ccc([N+](=O)[O-])cc1 | C=CCOC(=O)[CH-]c1ccc([N+](=O)[O-])cc1 | 65.5 |